## Heats of reaction (calculated, isolated molecules, 298.15 K, ±0.6 kcal/mol)

reaction: type; ΔH (kcal/mol); Gibbs energy of reaction (kcal/mol)
OB(O)C1CCOC1F + ClCl → OB(O)C1CC(Cl)OC1F + Cl: chlorination of a saturated carbon; -29.4; -28.7
OB(O)C1CCOC1F + ClCl → OB(O)C1C(Cl)COC1F + Cl: chlorination of a saturated carbon; -24.7; -24.8